Distorted molecules: calculated positions (Å) and forces (eV/Å, ±0.009); atoms in the order of the SMILES, hydrogens last

**CCCBC1CCC1**

Energy above the relaxed shape: 3.628 eV

atom x y z Fx Fy Fz
C1 -1.264 2.093 1.034 0.547 3.269 -3.914
C2 -0.130 2.355 -0.016 3.528 5.069 4.808
C3 -0.071 1.549 -1.173 0.468 -1.846 -4.533
B4 0.250 0.003 -1.056 -0.689 -0.629 -1.133
C5 0.790 -0.718 0.233 -4.481 -7.133 -9.888
C6 1.612 -1.972 -0.027 -3.092 -0.228 -0.433
C7 0.224 -2.762 0.011 0.851 1.198 2.657
C8 -0.479 -1.441 0.677 2.688 -4.034 2.157
H9 -2.183 2.298 0.429 0.285 0.254 1.289
H10 -1.288 1.139 1.291 -0.060 -4.414 1.031
H11 -1.053 2.641 1.919 -0.483 0.961 0.487
H12 0.937 2.395 0.567 -2.126 -0.838 -0.995
H13 -0.059 3.525 -0.223 -0.919 -2.166 -0.023
H14 0.797 1.890 -2.024 -2.362 -0.643 2.088
H15 -1.090 1.598 -1.669 1.141 0.075 -0.146
H16 -0.107 -0.676 -2.055 0.531 0.524 0.857
H17 1.029 -0.028 0.715 4.532 9.911 8.380
H18 2.036 -2.146 0.909 1.744 -0.928 1.002
H19 2.190 -2.057 -0.946 0.300 0.058 0.498
H20 0.205 -3.699 0.568 0.120 0.230 0.419
H21 -0.243 -2.999 -0.860 -0.825 -0.208 -2.932
H22 -0.369 -1.660 1.802 -0.808 0.739 -1.417
H23 -1.477 -1.311 0.357 -0.893 0.778 -0.253

**C=C[C@H]1C(=O)NC(=O)[C@@H]1Br**

Energy above the relaxed shape: 0.306 eV

atom x y z Fx Fy Fz
C1 0.572 -2.030 1.192 2.485 -2.724 3.857
C2 -0.321 -1.603 0.382 -2.235 0.960 -2.272
C3 -0.142 -0.397 -0.485 -0.090 1.051 0.770
C4 -1.401 0.471 -0.576 -1.455 -1.969 -0.219
O5 -2.529 0.023 -0.695 0.843 0.746 0.100
N6 -1.032 1.775 -0.536 0.023 0.505 -0.202
C7 0.320 1.962 -0.346 0.140 1.882 0.400
O8 0.861 3.041 -0.317 -0.136 -0.492 -0.198
C9 0.900 0.640 -0.033 0.823 -1.632 -0.885
Br10 2.644 0.383 -0.881 -0.323 0.130 0.137
H11 1.544 -1.548 1.407 -0.694 -0.237 -0.371
H12 0.381 -2.979 1.823 0.338 1.666 -1.174
H13 -1.253 -2.149 0.230 0.221 0.213 0.031
H14 0.065 -0.699 -1.495 0.149 -0.184 -0.599
H15 -1.661 2.548 -0.680 -0.090 -0.001 0.014
H16 1.105 0.564 1.015 0.001 0.087 0.609

**CC(=O)[C@H](O)/C=C/CC(=O)O**

Energy above the relaxed shape: 4.103 eV

atom x y z Fx Fy Fz
C1 0.145 -1.620 -1.815 -1.460 -0.631 -0.171
C2 1.357 -0.717 -1.865 -15.172 3.541 4.143
O3 2.267 -1.060 -2.336 14.463 -3.948 -6.035
C4 1.041 0.716 -1.441 4.663 -0.131 2.476
O5 2.245 1.455 -1.594 3.851 -2.932 -2.381
C6 0.852 0.723 0.050 -5.823 0.337 -2.116
C7 -0.428 0.860 0.490 1.163 2.528 -1.170
C8 -0.757 1.040 1.884 -0.085 -3.332 3.123
C9 -1.817 -0.215 2.178 4.493 5.500 4.508
O10 -2.036 -1.076 1.471 -1.891 -4.268 -4.021
O11 -2.146 -0.189 3.502 -3.442 -2.448 -0.745
H12 -0.731 -1.169 -2.407 1.239 -0.319 1.096
H13 0.348 -2.617 -2.342 -0.104 1.305 1.298
H14 -0.129 -1.645 -0.722 -0.238 -0.649 -1.240
H15 0.338 1.236 -2.005 -1.856 0.183 -0.779
H16 3.035 0.641 -2.024 -3.430 3.348 1.672
H17 1.577 0.565 0.736 2.666 -0.540 1.566
H18 -1.220 1.223 -0.174 0.312 -0.706 -0.295
H19 0.281 0.803 2.508 -3.039 0.820 -0.960
H20 -1.386 1.870 2.273 1.158 0.065 -0.630
H21 -2.912 -0.938 3.490 2.529 2.278 0.659

**C#C/N=C/C=C/C(=O)O**

Energy above the relaxed shape: 1.359 eV

atom x y z Fx Fy Fz
C1 -1.992 1.501 -3.666 0.019 -0.074 0.104
C2 -1.686 0.860 -2.686 0.051 0.002 0.048
N3 -1.435 0.078 -1.626 -0.040 -0.389 0.347
C4 -0.446 0.375 -0.859 0.638 3.223 -2.559
C5 -0.026 -0.279 0.254 -7.980 -8.375 -0.161
C6 0.868 -0.176 1.114 5.208 2.474 3.128
C7 1.140 -1.040 2.282 -0.282 -0.350 0.035
O8 0.509 -2.016 2.595 0.029 0.123 -0.090
O9 2.207 -0.598 2.977 -0.070 0.068 -0.140
H10 -2.255 2.068 -4.521 -0.004 0.014 -0.021
H11 0.189 1.243 -1.049 -0.177 0.388 -0.585
H12 -0.787 -1.309 0.472 2.036 2.797 -0.618
H13 1.518 0.673 0.957 0.595 0.111 0.528
H14 2.322 -1.208 3.717 -0.026 -0.011 -0.015

**O=C(O)C/C=C/C=C\C=C\OC(F)(F)F**

Energy above the relaxed shape: 1.285 eV

atom x y z Fx Fy Fz
O1 -1.025 -4.880 1.143 3.059 -1.441 0.268
C2 -1.893 -4.183 0.801 -3.355 2.181 -0.482
O3 -3.147 -4.373 1.247 -0.916 -1.944 1.496
C4 -1.952 -2.949 -0.110 0.906 1.208 1.441
C5 -0.551 -2.478 -0.391 -3.855 4.205 1.096
C6 -0.174 -1.193 -0.326 0.635 0.767 0.465
C7 1.197 -0.690 -0.639 -1.774 -4.652 -0.524
C8 1.644 0.515 -0.544 -0.701 2.453 0.898
C9 0.848 1.629 -0.046 2.109 0.084 -1.518
C10 1.436 2.821 -0.122 0.389 0.975 0.855
O11 0.771 3.890 0.428 -0.801 2.140 0.042
C12 1.256 5.139 0.153 -2.800 1.521 0.075
F13 0.369 6.124 0.645 1.554 -2.327 0.032
F14 2.436 5.335 0.662 0.633 0.124 0.338
F15 1.285 5.448 -1.139 0.486 -0.795 -0.279
H16 -3.128 -5.197 1.847 0.037 1.786 -1.318
H17 -2.506 -2.085 0.398 0.538 -1.484 -0.459
H18 -2.530 -3.204 -0.983 -0.019 -0.176 -0.418
H19 0.073 -3.128 -0.729 3.923 -4.157 -1.964
H20 -0.881 -0.458 0.063 0.018 -0.166 -0.166
H21 1.861 -1.478 -1.014 -0.141 0.317 0.125
H22 2.639 0.707 -0.815 1.168 0.379 -0.286
H23 -0.177 1.526 0.173 -0.833 0.017 0.531
H24 2.458 3.128 -0.367 -0.260 -1.014 -0.251

**C[Si](C)(C)c1cc(C(F)F)n[nH]1**

Energy above the relaxed shape: 1.639 eV

atom x y z Fx Fy Fz
C1 -1.753 -0.399 -1.778 1.343 -2.224 -0.677
Si2 -0.257 0.623 -1.299 1.741 -4.463 -0.712
C3 1.221 0.184 -2.529 -4.000 -0.214 -0.684
C4 -0.512 2.343 -1.272 -3.049 5.202 0.829
C5 0.328 -0.030 0.376 -2.002 -0.225 0.445
C6 -0.358 -0.881 1.271 0.778 -0.594 -0.472
C7 0.463 -0.931 2.455 -1.209 1.373 -4.733
C8 0.394 -1.699 3.605 -4.404 -3.572 2.101
F9 -0.920 -1.556 4.171 1.487 0.450 -0.272
F10 0.398 -3.081 3.423 0.651 0.912 -0.535
N11 1.454 -0.110 2.293 2.469 1.035 1.262
N12 1.370 0.431 1.095 0.536 0.350 -0.133
H13 -1.620 -1.577 -1.798 0.070 2.495 0.040
H14 -2.108 -0.096 -2.748 0.039 0.021 -0.657
H15 -2.561 -0.212 -1.151 -1.460 0.306 1.423
H16 2.016 0.744 -2.194 2.226 0.874 0.453
H17 1.364 -0.897 -2.615 0.263 0.351 0.236
H18 0.869 0.567 -3.522 0.562 -0.283 0.665
H19 -0.902 2.756 -2.284 0.945 -0.631 1.527
H20 -1.377 2.750 -0.498 1.927 -1.394 -1.777
H21 0.352 2.945 -0.917 -0.286 -0.407 -0.598
H22 -1.188 -1.537 1.016 0.167 0.452 0.202
H23 1.096 -1.489 4.319 1.657 0.680 1.790
H24 2.081 1.102 0.807 -0.453 -0.494 0.280